**Electron affinities of radicals, computed (gas phase, 298.15 K, machine-learned potential, ±0.5 kcal/mol)**

radical                    anion                       electron affinity (kcal/mol)
C#CCOC(=O)[C](N)C(C)(C)C   C#CCOC(=O)[C-](N)C(C)(C)C   26.7
C#CCOC(=O)C([NH])C(C)(C)C  C#CCOC(=O)C([NH-])C(C)(C)C  32.9
[C]#CCOC(=O)C(N)C(C)(C)C   [C-]#CCOC(=O)C(N)C(C)(C)C   78.5